Bond dissociation enthalpy by substituent, computed (isolated molecules, 298.15 K, from a machine-learned potential, ±3 kJ/mol)

{"substituent": "fluoro", "molecule": "O=C(OCF)C(O)c1ccccc1", "product": "O=[C]C(O)c1ccccc1 + [O]CF", "bond_dissociation_enthalpy_kj_per_mol": 401.4}
{"substituent": "bromo", "molecule": "O=C(OCBr)C(O)c1ccccc1", "product": "O=[C]C(O)c1ccccc1 + [O]CBr", "bond_dissociation_enthalpy_kj_per_mol": 409.2}
{"substituent": "chloro", "molecule": "O=C(OCCl)C(O)c1ccccc1", "product": "O=[C]C(O)c1ccccc1 + [O]CCl", "bond_dissociation_enthalpy_kj_per_mol": 409.3}
{"substituent": "methoxy", "molecule": "COCOC(=O)C(O)c1ccccc1", "product": "COC[O] + O=[C]C(O)c1ccccc1", "bond_dissociation_enthalpy_kj_per_mol": 417.3}
{"substituent": "acetoxy", "molecule": "CC(=O)OCOC(=O)C(O)c1ccccc1", "product": "CC(=O)OC[O] + O=[C]C(O)c1ccccc1", "bond_dissociation_enthalpy_kj_per_mol": 418.0}
{"substituent": "nitro", "molecule": "O=C(OC[N+](=O)[O-])C(O)c1ccccc1", "product": "O=[C]C(O)c1ccccc1 + [O]C[N+](=O)[O-]", "bond_dissociation_enthalpy_kj_per_mol": 418.1}
{"substituent": "methylthio", "molecule": "CSCOC(=O)C(O)c1ccccc1", "product": "CSC[O] + O=[C]C(O)c1ccccc1", "bond_dissociation_enthalpy_kj_per_mol": 419.5}
{"substituent": "hydroxy", "molecule": "O=C(OCO)C(O)c1ccccc1", "product": "O=[C]C(O)c1ccccc1 + [O]CO", "bond_dissociation_enthalpy_kj_per_mol": 421.4}
{"substituent": "mercapto", "molecule": "O=C(OCS)C(O)c1ccccc1", "product": "O=[C]C(O)c1ccccc1 + [O]CS", "bond_dissociation_enthalpy_kj_per_mol": 422.9}
{"substituent": "trifluoromethyl", "molecule": "O=C(OCC(F)(F)F)C(O)c1ccccc1", "product": "O=[C]C(O)c1ccccc1 + [O]CC(F)(F)F", "bond_dissociation_enthalpy_kj_per_mol": 423.6}
{"substituent": "cyano", "molecule": "N#CCOC(=O)C(O)c1ccccc1", "product": "N#CC[O] + O=[C]C(O)c1ccccc1", "bond_dissociation_enthalpy_kj_per_mol": 424.0}
{"substituent": "formyl", "molecule": "O=CCOC(=O)C(O)c1ccccc1", "product": "[O]CC=O + O=[C]C(O)c1ccccc1", "bond_dissociation_enthalpy_kj_per_mol": 425.1}
{"substituent": "carbamoyl", "molecule": "NC(=O)COC(=O)C(O)c1ccccc1", "product": "NC(=O)C[O] + O=[C]C(O)c1ccccc1", "bond_dissociation_enthalpy_kj_per_mol": 425.3}
{"substituent": "amino", "molecule": "NCOC(=O)C(O)c1ccccc1", "product": "NC[O] + O=[C]C(O)c1ccccc1", "bond_dissociation_enthalpy_kj_per_mol": 425.6}
{"substituent": "acetyl", "molecule": "CC(=O)COC(=O)C(O)c1ccccc1", "product": "CC(=O)C[O] + O=[C]C(O)c1ccccc1", "bond_dissociation_enthalpy_kj_per_mol": 425.8}
{"substituent": "ethynyl", "molecule": "C#CCOC(=O)C(O)c1ccccc1", "product": "C#CC[O] + O=[C]C(O)c1ccccc1", "bond_dissociation_enthalpy_kj_per_mol": 425.9}
{"substituent": "vinyl", "molecule": "C=CCOC(=O)C(O)c1ccccc1", "product": "C=CC[O] + O=[C]C(O)c1ccccc1", "bond_dissociation_enthalpy_kj_per_mol": 427.6}
{"substituent": "H", "molecule": "COC(=O)C(O)c1ccccc1", "product": "C[O] + O=[C]C(O)c1ccccc1", "bond_dissociation_enthalpy_kj_per_mol": 427.8}
{"substituent": "tert-butyl", "molecule": "CC(C)(C)COC(=O)C(O)c1ccccc1", "product": "CC(C)(C)C[O] + O=[C]C(O)c1ccccc1", "bond_dissociation_enthalpy_kj_per_mol": 428.8}
{"substituent": "cyclopropyl", "molecule": "O=C(OCC1CC1)C(O)c1ccccc1", "product": "O=[C]C(O)c1ccccc1 + [O]CC1CC1", "bond_dissociation_enthalpy_kj_per_mol": 429.0}
{"substituent": "methyl", "molecule": "CCOC(=O)C(O)c1ccccc1", "product": "CC[O] + O=[C]C(O)c1ccccc1", "bond_dissociation_enthalpy_kj_per_mol": 429.1}
{"substituent": "carboxy", "molecule": "O=C(O)COC(=O)C(O)c1ccccc1", "product": "[O]CC(=O)O + O=[C]C(O)c1ccccc1", "bond_dissociation_enthalpy_kj_per_mol": 429.5}
{"substituent": "methylsulfonyl", "molecule": "CS(=O)(=O)COC(=O)C(O)c1ccccc1", "product": "CS(=O)(=O)C[O] + O=[C]C(O)c1ccccc1", "bond_dissociation_enthalpy_kj_per_mol": 430.1}
{"substituent": "ethyl", "molecule": "CCCOC(=O)C(O)c1ccccc1", "product": "CCC[O] + O=[C]C(O)c1ccccc1", "bond_dissociation_enthalpy_kj_per_mol": 430.5}
{"substituent": "aminomethyl", "molecule": "NCCOC(=O)C(O)c1ccccc1", "product": "NCC[O] + O=[C]C(O)c1ccccc1", "bond_dissociation_enthalpy_kj_per_mol": 431.2}
{"substituent": "hydroxymethyl", "molecule": "O=C(OCCO)C(O)c1ccccc1", "product": "O=[C]C(O)c1ccccc1 + [O]CCO", "bond_dissociation_enthalpy_kj_per_mol": 431.4}
{"substituent": "isopropyl", "molecule": "CC(C)COC(=O)C(O)c1ccccc1", "product": "CC(C)C[O] + O=[C]C(O)c1ccccc1", "bond_dissociation_enthalpy_kj_per_mol": 432.0}
{"substituent": "phenyl", "molecule": "O=C(OCc1ccccc1)C(O)c1ccccc1", "product": "O=[C]C(O)c1ccccc1 + [O]Cc1ccccc1", "bond_dissociation_enthalpy_kj_per_mol": 432.1}
{"substituent": "methoxycarbonyl", "molecule": "COC(=O)COC(=O)C(O)c1ccccc1", "product": "COC(=O)C[O] + O=[C]C(O)c1ccccc1", "bond_dissociation_enthalpy_kj_per_mol": 434.3}
{"substituent": "dimethylamino", "molecule": "CN(C)COC(=O)C(O)c1ccccc1", "product": "CN(C)C[O] + O=[C]C(O)c1ccccc1", "bond_dissociation_enthalpy_kj_per_mol": 434.3}
{"substituent": "acetamido", "molecule": "CC(=O)NCOC(=O)C(O)c1ccccc1", "product": "CC(=O)NC[O] + O=[C]C(O)c1ccccc1", "bond_dissociation_enthalpy_kj_per_mol": 435.7}